Conformers of O=C1CC[C@@H](Cl)C[C@H]1Cl, calculated (isolated molecules, atoms numbered as in the SMILES, hydrogens last, ±0.4 kJ/mol)

conformer,shape,relative energy (kJ/mol)
1,differs in other angles,0.00
2,differs in other angles,5.07
3,differs in other angles,15.62